Bond lengths and angles, calculated (gas phase, atoms numbered as in the SMILES, hydrogens last)

**CO[P@](C)(=O)OCN(C)C**

bond: length (Å)
- C1-O2: 1.431
- O2-P3: 1.581
- P3-C4: 1.781
- P3=O5: 1.464
- P3-O6: 1.586
- O6-C7: 1.473
- C7-N8: 1.408
- N8-C9: 1.453
- N8-C10: 1.451
- C1-H11: 1.089
- C1-H12: 1.088
- C1-H13: 1.084
- C4-H14: 1.087
- C4-H15: 1.087
- C4-H16: 1.088
- C7-H17: 1.087
- C7-H18: 1.087
- C9-H19: 1.089
- C9-H20: 1.087
- C9-H21: 1.097
- C10-H22: 1.097
- C10-H23: 1.089
- C10-H24: 1.089

angle: value (degrees)
- C1-O2-P3: 118.6
- O2-P3-C4: 100.8
- O2-P3-O5: 116.3
- O2-P3-O6: 102.9
- C4-P3-O5: 115.5
- C4-P3-O6: 106.3
- O5-P3-O6: 113.4
- P3-O6-C7: 120.4
- O6-C7-N8: 113.4
- C7-N8-C9: 114.3
- C7-N8-C10: 113.8
- C9-N8-C10: 112.2

**CO[P@](C)(=O)OC[S@@](C)=O**

bond: length (Å)
- C1-O2: 1.445
- O2-P3: 1.570
- P3-C4: 1.777
- P3=O5: 1.462
- P3-O6: 1.612
- O6-C7: 1.408
- C7-S8: 1.816
- S8-C9: 1.793
- S8=O10: 1.483
- C1-H11: 1.087
- C1-H12: 1.085
- C1-H13: 1.084
- C4-H14: 1.087
- C4-H15: 1.087
- C4-H16: 1.087
- C7-H17: 1.091
- C7-H18: 1.090
- C9-H19: 1.086
- C9-H20: 1.089
- C9-H21: 1.087

angle: value (degrees)
- C1-O2-P3: 120.3
- O2-P3-C4: 101.5
- O2-P3-O5: 116.2
- O2-P3-O6: 106.0
- C4-P3-O5: 117.7
- C4-P3-O6: 101.4
- O5-P3-O6: 112.3
- P3-O6-C7: 120.5
- O6-C7-S8: 112.0
- C7-S8-C9: 96.3
- C7-S8-O10: 107.3
- C9-S8-O10: 106.4